# Conformers, computed (gas phase, atoms numbered as in the SMILES, hydrogens last, machine-learned potential, ±0.1 kcal/mol)

## COc1cc(NC(=O)[C@@H]2Oc3ccccc32)cc(OC(F)(F)F)c1

conformer: shape | energy above the lowest (kcal/mol)
- 1: C1-O2-C3-C4 0°; C4-C5-N6-C7 0°; C5-N6-C7-O8 -1°; N6-C7-C9-O10 2°; C17-C18-O19-C20 177° | 0.00
- 2: C1-O2-C3-C4 0°; C4-C5-N6-C7 -2°; C5-N6-C7-O8 0°; N6-C7-C9-O10 2°; C17-C18-O19-C20 0° | 0.09
- 3: C1-O2-C3-C4 -179°; C4-C5-N6-C7 -177°; C5-N6-C7-O8 -2°; N6-C7-C9-O10 3°; C17-C18-O19-C20 6° | 0.65
- 4: C1-O2-C3-C4 180°; C4-C5-N6-C7 -179°; C5-N6-C7-O8 -1°; N6-C7-C9-O10 2°; C17-C18-O19-C20 139° | 0.88
- 5: C1-O2-C3-C4 -1°; C4-C5-N6-C7 179°; C5-N6-C7-O8 0°; N6-C7-C9-O10 0°; C17-C18-O19-C20 -180° | 0.93

## COc1cc(NC(=O)N(CN)c2ncon2)ccc1C(=O)O

- 1: C1-O2-C3-C4 0°; C4-C5-N6-C7 -5°; C5-N6-C7-O8 4°; N6-C7-N9-C10 -179°; C7-N9-C10-N11 -81°; hydrogen bond N6-H···N13 1.89 Å | 0.00
- 2: C1-O2-C3-C4 -2°; C4-C5-N6-C7 2°; C5-N6-C7-O8 0°; N6-C7-N9-C10 -178°; C7-N9-C10-N11 76°; hydrogen bond N6-H···N16 1.84 Å | 1.96
- 3: C1-O2-C3-C4 1°; C4-C5-N6-C7 2°; C5-N6-C7-O8 -1°; N6-C7-N9-C10 -174°; C7-N9-C10-N11 97°; hydrogen bond N6-H···N16 1.84 Å | 2.37
- 4: C1-O2-C3-C4 0°; C4-C5-N6-C7 -1°; C5-N6-C7-O8 3°; N6-C7-N9-C10 180°; C7-N9-C10-N11 -76°; hydrogen bond N6-H···N16 1.85 Å | 4.31
- 5: C1-O2-C3-C4 0°; C4-C5-N6-C7 -1°; C5-N6-C7-O8 1°; N6-C7-N9-C10 175°; C7-N9-C10-N11 -94°; hydrogen bond N6-H···N16 1.85 Å | 5.14

## COc1cc(NC(=O)Nc2sccc2NO)ccn1

- 1: C1-O2-C3-C4 -180°; C4-C5-N6-C7 1°; C5-N6-C7-O8 1°; N6-C7-N9-C10 -15°; C7-N9-C10-S11 -92° | 0.00
- 2: C1-O2-C3-C4 180°; C4-C5-N6-C7 -168°; C5-N6-C7-O8 0°; N6-C7-N9-C10 10°; C7-N9-C10-S11 122° | 1.64
- 3: C1-O2-C3-C4 -180°; C4-C5-N6-C7 0°; C5-N6-C7-O8 -3°; N6-C7-N9-C10 -175°; C7-N9-C10-S11 4°; hydrogen bond N9-H···O16 2.02 Å | 1.98
- 4: C1-O2-C3-C4 -178°; C4-C5-N6-C7 -37°; C5-N6-C7-O8 178°; N6-C7-N9-C10 175°; C7-N9-C10-S11 20°; hydrogen bond N9-H···O16 2.10 Å | 2.09
- 5: C1-O2-C3-C4 -179°; C4-C5-N6-C7 148°; C5-N6-C7-O8 174°; N6-C7-N9-C10 -179°; C7-N9-C10-S11 6°; hydrogen bond N9-H···O16 2.13 Å | 3.23